## Bond lengths and angles, computed (gas phase, atoms numbered as in the SMILES, hydrogens last)

### Nc1ccc([C@@H]2C(=O)NC(=O)[C@H]2[C@H]2CO2)cc1

bond: length (Å)
N1-C2: 1.395
C2:C3: 1.398
C3:C4: 1.385
C4:C5: 1.395
C5-C6: 1.500
C6-C7: 1.524
C7=O8: 1.202
C7-N9: 1.387
N9-C10: 1.381
C10=O11: 1.206
C10-C12: 1.523
C12-C13: 1.502
C13-C14: 1.460
C14-O15: 1.439
C5:C16: 1.391
C16:C17: 1.389
C17:C2: 1.394
C12-C6: 1.544
O15-C13: 1.427

angle: value (degrees)
N1-C2-C3: 120.5
N1-C2-C17: 120.8
C3-C2-C17: 118.6
C2-C3-C4: 120.5
C3-C4-C5: 121.1
C4-C5-C6: 121.0
C4-C5-C16: 118.1
C6-C5-C16: 120.8
C5-C6-C7: 114.5
C5-C6-C12: 115.2
C7-C6-C12: 104.3
C6-C7-O8: 128.1
C6-C7-N9: 107.0
O8-C7-N9: 124.9

### Nc1ccc([C@@H]2C(=O)NC(=O)[C@@H]2CCO)cc1

bond: length (Å)
N1-C2: 1.394
C2:C3: 1.396
C3:C4: 1.388
C4:C5: 1.393
C5-C6: 1.503
C6-C7: 1.524
C7=O8: 1.202
C7-N9: 1.391
N9-C10: 1.377
C10=O11: 1.211
C10-C12: 1.515
C12-C13: 1.534
C13-C14: 1.526
C14-O15: 1.415
C5:C16: 1.394
C16:C17: 1.387
C17:C2: 1.396
C12-C6: 1.550

angle: value (degrees)
N1-C2-C3: 120.7
N1-C2-C17: 120.7
C3-C2-C17: 118.5
C2-C3-C4: 120.7
C3-C4-C5: 121.0
C4-C5-C6: 122.9
C4-C5-C16: 118.0
C6-C5-C16: 119.1
C5-C6-C7: 115.7
C5-C6-C12: 116.6
C7-C6-C12: 103.8
C6-C7-O8: 128.8
C6-C7-N9: 106.7
O8-C7-N9: 124.4

### Nc1ccc([C@@H]2C(=O)NC(=O)[C@H]2CCO)cc1

bond: length (Å)
N1-C2: 1.394
C2:C3: 1.398
C3:C4: 1.385
C4:C5: 1.395
C5-C6: 1.500
C6-C7: 1.524
C7=O8: 1.201
C7-N9: 1.390
N9-C10: 1.377
C10=O11: 1.211
C10-C12: 1.519
C12-C13: 1.525
C13-C14: 1.525
C14-O15: 1.408
C5:C16: 1.391
C16:C17: 1.389
C17:C2: 1.394
C12-C6: 1.542

angle: value (degrees)
N1-C2-C3: 120.5
N1-C2-C17: 120.8
C3-C2-C17: 118.6
C2-C3-C4: 120.5
C3-C4-C5: 121.1
C4-C5-C6: 120.9
C4-C5-C16: 118.1
C6-C5-C16: 120.9
C5-C6-C7: 114.5
C5-C6-C12: 115.1
C7-C6-C12: 104.3
C6-C7-O8: 128.6
C6-C7-N9: 106.6
O8-C7-N9: 124.7

### Nc1ccc([C@@H]2C(=O)NC(=O)[C@@H]2Cl)cc1

bond: length (Å)
N1-C2: 1.394
C2:C3: 1.397
C3:C4: 1.386
C4:C5: 1.394
C5-C6: 1.498
C6-C7: 1.527
C7=O8: 1.201
C7-N9: 1.389
N9-C10: 1.381
C10=O11: 1.201
C10-C12: 1.526
C12-Cl13: 1.780
C5:C14: 1.393
C14:C15: 1.387
C15:C2: 1.396
C12-C6: 1.538

angle: value (degrees)
N1-C2-C3: 120.6
N1-C2-C15: 120.7
C3-C2-C15: 118.6
C2-C3-C4: 120.7
C3-C4-C5: 120.8
C4-C5-C6: 122.2
C4-C5-C14: 118.3
C6-C5-C14: 119.5
C5-C6-C7: 116.4
C5-C6-C12: 118.1
C7-C6-C12: 103.0
C6-C7-O8: 128.4
C6-C7-N9: 106.6
O8-C7-N9: 124.9

### Nc1ccc([C@@H]2C(=O)NC(=O)[C@@H]2S)cc1

bond: length (Å)
N1-C2: 1.394
C2:C3: 1.396
C3:C4: 1.387
C4:C5: 1.394
C5-C6: 1.502
C6-C7: 1.527
C7=O8: 1.202
C7-N9: 1.386
N9-C10: 1.380
C10=O11: 1.204
C10-C12: 1.519
C12-S13: 1.821
C5:C14: 1.394
C14:C15: 1.387
C15:C2: 1.396
C12-C6: 1.544

angle: value (degrees)
N1-C2-C3: 120.7
N1-C2-C15: 120.6
C3-C2-C15: 118.6
C2-C3-C4: 120.7
C3-C4-C5: 120.9
C4-C5-C6: 122.2
C4-C5-C14: 118.2
C6-C5-C14: 119.6
C5-C6-C7: 115.3
C5-C6-C12: 117.2
C7-C6-C12: 103.6
C6-C7-O8: 128.1
C6-C7-N9: 107.0
O8-C7-N9: 124.9

### Nc1ccc([C@@H]2C(=O)NC(=O)[C@H]2S)cc1

bond: length (Å)
N1-C2: 1.394
C2:C3: 1.396
C3:C4: 1.387
C4:C5: 1.393
C5-C6: 1.505
C6-C7: 1.526
C7=O8: 1.202
C7-N9: 1.386
N9-C10: 1.380
C10=O11: 1.204
C10-C12: 1.520
C12-S13: 1.809
C5:C14: 1.393
C14:C15: 1.387
C15:C2: 1.396
C12-C6: 1.542

angle: value (degrees)
N1-C2-C3: 120.7
N1-C2-C15: 120.6
C3-C2-C15: 118.6
C2-C3-C4: 120.4
C3-C4-C5: 121.2
C4-C5-C6: 119.8
C4-C5-C14: 118.2
C6-C5-C14: 121.9
C5-C6-C7: 114.0
C5-C6-C12: 114.2
C7-C6-C12: 104.1
C6-C7-O8: 127.6
C6-C7-N9: 107.7
O8-C7-N9: 124.7